Enthalpies of isomers, calculated (gas phase, 298.15 K):

C7H11NO2 (±0.5 kcal/mol):

isomer: ΔH relative to the lowest isomer listed (kcal/mol)
CC(C)CC(=O)OCC#N: 0.0
C=CC/C(=N/C)C(=O)OC: 26.2
COCCC=C=CC(N)=O: 32.2
CC#CCC(=O)C[C@H](N)O: 33.1
C#C[C@H](CN(C)C)C(=O)O: 38.4
C=CC[C@H]1CC[C@@H]1[N+](=O)[O-]: 86.4

C10H16O4S (±0.7 kcal/mol):

C=C[C@H](CC(=O)O)C[C@@H](C=C)S(C)(=O)=O: 0.0
COC(=O)[C@H]1CC[C@H]2O[C@@]2(SC)C[C@H]1O: 0.9

C14H17Cl (±0.2 kcal/mol):

CC[C@H]1C=CCC[C@@H]1c1ccc(Cl)cc1: 0.0
CC[C@H]1C=CCC[C@H]1c1ccc(Cl)cc1: 1.5

C11H22N2O2S (±0.3 kcal/mol):

CC(C)[C@H]1CCCN[C@H](/C=C/S(N)(=O)=O)C1: 0.0
CC(C)[C@H]1CCCN[C@@H](/C=C/S(N)(=O)=O)C1: 0.7
CC(C)[C@H]1CCCN[C@H](/C=C\S(N)(=O)=O)C1: 2.7
CC(C)[C@H]1CCCN[C@@H](/C=C\S(N)(=O)=O)C1: 3.2